Torsional energies of CS[C@@H]1CC(=O)OC1=O, calculated (isolated molecules, the rest relaxed at each angle, atoms numbered as in the SMILES, hydrogens last, ±0.004 eV)

| C1-S2-C3-C4 angle (degrees) | torsional energy (eV) |
| --- | --- |
| 0 | 0.276 |
| 60 | 0.054 |
| 120 | 0.136 |
| 180 | 0.000 |
| 240 | 0.178 |
| 300 | 0.118 |